Geometry, computed (gas phase, Å, at the energy minimum)

36
C15H18O3
H 3.60 -2.58 -1.00
C 1.10 1.47 1.76
H 2.14 0.90 -1.42
H -0.79 -2.54 -1.55
C 1.28 0.81 0.55
C 0.49 -1.01 -0.81
C 2.49 2.70 -0.31
H -2.84 -1.93 -0.46
C 2.79 -1.99 -0.60
H 2.91 -1.56 0.39
C -2.08 -1.15 -0.55
C -2.57 0.90 -1.95
H -2.38 -1.02 -2.71
O 0.72 -0.44 0.48
H -2.29 -2.54 2.91
H 0.54 0.98 2.55
C -2.19 -0.26 0.68
C -2.36 -0.41 -1.82
H 3.04 3.16 -1.12
O -2.45 -2.21 2.01
H -1.51 0.59 0.65
H -3.21 0.15 0.72
C 1.67 -1.79 -1.30
H 2.73 4.36 1.03
C 1.63 2.74 1.93
C 1.98 1.41 -0.49
O -1.48 -0.44 2.98
C -0.74 -1.90 -0.67
H -2.57 1.58 -1.11
H -2.76 1.33 -2.93
H 0.27 -0.20 -1.52
H -0.58 -2.55 0.19
H 1.56 -2.23 -2.28
C 2.33 3.36 0.90
H 1.49 3.25 2.87
C -1.98 -0.95 2.00
SMILES: C=C[C@H](CC(=O)O)C[C@H](C=C)Oc1ccccc1

29
C10H16O2S
H -2.09 -0.19 3.33
C 0.46 0.69 -0.13
H 0.98 -0.48 -3.34
C -0.18 0.22 1.18
H -0.14 2.20 2.11
H 0.90 -0.24 3.66
H 0.61 2.87 -4.32
H 2.03 0.49 -2.35
C 0.65 0.80 3.46
C 0.30 -0.29 -1.30
S -1.98 0.08 0.94
H -0.90 -2.75 -1.05
H 1.53 0.84 0.06
C 0.99 0.26 -2.54
C 0.12 1.17 2.29
C 0.87 -1.63 -0.96
O -0.79 1.88 -2.84
C -2.40 -0.77 2.47
H -3.48 -0.88 2.48
O 1.12 2.13 -3.99
H -0.77 -0.41 -1.52
H 0.19 -0.78 1.43
H -1.94 -1.76 2.49
H 0.84 1.52 4.24
C 0.32 1.49 -3.10
H 1.94 -1.66 -0.77
H 0.63 -3.70 -0.63
H 0.04 1.66 -0.40
C 0.17 -2.76 -0.88
SMILES: C=C[C@H](CC(=O)O)C[C@@H](C=C)SC

32
C13H16O2S
H 1.20 -3.01 0.83
C -1.57 3.18 0.53
H 2.49 -1.13 -0.58
H -1.35 4.20 0.80
C -1.24 -0.25 -3.82
H 2.00 -0.97 4.12
H -3.41 2.83 1.67
C 1.97 -0.45 0.08
H 0.13 2.75 -0.84
C 1.75 -2.00 2.59
C -1.58 -0.34 -2.53
H -0.27 0.12 -4.12
O 1.33 -1.03 3.43
C 0.64 -0.92 0.60
H 0.10 -1.96 -1.21
H -1.93 -0.54 -4.60
C -2.65 2.49 1.00
H -0.16 -2.49 1.84
H -1.26 -1.62 -0.15
C 2.52 0.72 0.41
S -2.70 0.89 0.36
C -0.77 2.40 -0.36
H 0.21 -0.14 1.23
H 2.02 1.41 1.07
C -1.26 1.13 -0.55
C -0.33 -1.20 -0.55
O 2.77 -2.61 2.77
H 0.26 0.44 -1.81
C -0.67 0.04 -1.39
C 0.81 -2.19 1.44
H -2.56 -0.70 -2.26
H 3.49 1.00 0.02
SMILES: C=C[C@H](CC(=O)O)C[C@@H](C=C)c1cccs1

30
C11H16O3
O 1.74 -0.74 1.90
C 1.33 0.33 2.29
C -0.27 -0.31 -1.85
H 0.19 1.52 -0.86
H 2.48 2.06 2.77
H -0.61 -0.88 0.84
C 2.11 1.17 3.27
H -2.16 1.71 0.24
H -1.35 -0.16 -1.97
H 2.95 0.60 3.66
C 0.02 0.91 1.82
C -0.61 0.19 0.63
H 0.83 -3.53 -1.02
C 0.72 -2.45 -0.94
C -0.03 -1.80 -1.83
H 1.46 1.49 4.09
H -2.99 -1.20 0.69
O 1.22 1.08 -3.17
H -0.66 0.87 2.68
O -0.18 -0.31 -4.22
H 1.22 -1.96 -0.12
H 1.27 0.22 -0.45
C 0.22 0.46 -0.64
C 0.36 0.25 -3.12
C -2.02 0.65 0.44
C -3.09 -0.14 0.50
H 0.28 0.09 -4.97
H 0.15 1.98 1.61
H -0.52 -2.36 -2.62
H -4.09 0.25 0.36
SMILES: C=C[C@H](CC(C)=O)C[C@H](C=C)C(=O)O

30
C11H16O3
C 1.45 -2.21 0.31
H 0.38 -0.63 -1.47
O 2.79 -2.26 0.17
H 2.41 0.41 -2.02
H 2.77 2.12 -1.42
H -1.04 -1.19 0.51
C -2.18 1.64 -0.87
H 2.15 -0.35 3.55
O 0.72 -3.03 -0.18
H -3.24 2.36 -2.59
C 1.00 -1.04 1.15
H 0.62 2.18 -0.27
C -0.05 0.16 -0.85
H -3.98 2.79 -1.03
C -0.27 -0.42 0.56
H -0.02 -2.32 2.63
H 2.98 -3.06 -0.33
H 1.80 -0.31 1.18
C 0.92 1.31 -0.83
C 1.39 -1.11 3.62
O -1.83 2.22 0.14
H 1.16 -1.50 4.60
H -1.20 0.82 -2.55
H -4.10 1.13 -1.67
H -0.62 0.37 1.23
C -3.46 2.01 -1.58
C 2.09 1.28 -1.46
H -2.03 -0.35 -1.55
C -1.38 0.53 -1.51
C 0.74 -1.55 2.54
SMILES: C=C[C@H](CC(C)=O)C[C@@H](C=C)C(=O)O